## Geometry, computed (gas phase, Å, at the energy minimum)

32
C11H20O
H 2.0646 4.1032 -0.8181
H 2.7528 0.4376 -0.5997
C -1.1319 -0.6829 -0.0505
H 1.0289 3.0642 -1.8200
C -0.2629 -0.0821 1.0550
C 1.7156 0.6770 -0.3376
H 1.4083 -2.2592 1.4471
C -0.7404 -2.1396 -0.2876
H 1.7642 0.1039 1.6964
C 0.7466 -2.2908 -0.5891
C -3.1334 0.8681 0.3178
H -0.5031 -0.6021 1.9890
H -2.8105 -1.0589 1.2283
H 2.6540 -1.7864 0.3040
H 1.1446 0.5239 -1.2564
H 2.7578 2.7663 -1.7777
C -2.6194 -0.5649 0.2710
C 1.6936 2.1562 -0.0120
H -2.9361 1.3786 -0.6260
H -3.1827 -1.1229 -0.4817
C 1.2407 -0.2240 0.7967
H 1.0000 -3.3437 -0.7222
H -0.9845 -2.7171 0.6113
H -2.6595 1.4422 1.1121
C 1.9091 3.0904 -1.1759
H -1.3389 -2.5549 -1.1016
H -0.5037 0.9687 1.2131
O 1.5221 2.5721 1.1126
H -4.2085 0.8928 0.4899
H 0.9759 -1.7950 -1.5366
H -0.9530 -0.1313 -0.9826
C 1.5897 -1.6895 0.5311

Structure: CC[C@@H]1CCC[C@@H](CC(C)=O)C1

32
C11H20O
H -3.6086 -0.6145 -3.1592
H -3.2040 1.0478 -2.7721
H 2.8389 0.2383 0.0337
H -0.8493 0.8634 0.4814
H 3.0379 -0.5784 1.5756
C -2.6428 -0.3559 -1.2619
H 0.7958 -2.5472 -1.5163
H 1.4707 -0.9588 -1.8484
O -3.0051 -0.4476 -0.1095
H 1.6314 -2.4553 0.8042
H -1.3379 -1.6522 -2.2821
C 1.0296 -1.5815 -1.0615
H 0.5477 3.1702 3.1197
H -4.5715 0.2658 -1.9437
C 2.0392 -1.7583 0.0661
C 0.2318 2.2701 2.5941
C 1.4144 1.5901 1.9170
C 0.0733 0.4135 0.1148
H -0.7148 -1.5701 0.1821
H -0.5340 2.5598 1.8765
H -0.2324 1.6034 3.3218
H 0.4975 1.0968 -0.6334
C 1.0766 0.2569 1.2553
H -0.8807 0.0262 -2.4060
C -1.2414 -0.7286 -1.6997
H 2.2006 1.4184 2.6567
H 1.8434 2.2571 1.1626
H 0.6199 -0.3922 2.0137
C 2.3421 -0.4291 0.7472
C -0.2501 -0.9170 -0.5630
C -3.5761 0.1142 -2.3488
H 2.9579 -2.2054 -0.3171

Structure: CC[C@@H]1CCC[C@H](CC(C)=O)C1

30
C8H15N3O2S2
H 0.3048 0.1705 -2.8035
H -1.9646 1.1752 1.1561
O 3.1891 1.9124 -1.7730
O 3.0380 0.7890 0.4357
H 0.3597 -1.7651 1.6467
C -3.4858 -2.0315 0.4079
C 0.0256 0.3155 1.2566
H -0.6443 -0.2598 -0.5930
C 2.8739 -0.6778 -1.6975
C -0.3627 -1.0009 1.9363
N 0.2178 0.0629 -0.1708
H 0.7396 2.1089 -0.4759
H 2.2957 -1.4225 -1.1594
H 2.5912 -0.6242 -2.7445
C -1.7340 -1.4766 1.5747
H -0.6662 2.3705 1.1315
H 0.8695 1.8446 -2.9701
N -2.2044 -1.5677 0.3506
C 0.8234 1.1174 -0.9388
H 0.9999 0.5961 1.6555
H 3.9401 -0.8690 -1.6035
H -4.0491 -2.1774 -0.5011
S 2.6175 0.8948 -0.9353
N -4.0353 -2.3012 1.5687
H -0.3049 -0.8795 3.0185
C -0.9824 1.4211 1.5612
S -2.9075 -1.9626 2.7197
H -1.0810 1.5672 2.6374
C 0.2853 1.1643 -2.3562
H -0.7488 1.5053 -2.3346

Structure: C[C@@H](Cc1ncns1)N[C@H](C)S(C)(=O)=O

31
C14H14ClNO
H 3.1797 0.9075 0.1385
H -4.4167 -1.5905 1.9344
H 0.1343 4.8053 0.2175
H 2.2513 4.8540 1.5122
C 2.8231 2.8753 0.9132
H 1.8603 -0.7373 -0.1875
H -3.5366 -2.7164 2.7797
C 1.5283 -0.5425 -1.2066
H -0.4637 2.7857 -1.0971
C -1.5292 -2.9063 1.1600
C 0.4539 2.8294 -0.5284
N -3.7874 -2.3728 1.8678
H -1.8172 -0.3765 -1.7305
H 1.1883 -2.5494 -1.8023
C -1.7322 -1.0920 -0.9233
H 0.2766 -1.3492 -2.7149
C 2.4953 1.7408 0.1721
C 0.7968 3.9515 0.2091
H -3.6970 -0.6764 -0.1717
C -2.7904 -1.2535 -0.0408
C 1.3025 1.7256 -0.5406
Cl 3.0408 -0.5216 -2.2068
H 0.4190 -3.3332 0.3940
C -2.7007 -2.1621 1.0158
H 3.7515 2.8886 1.4663
C -0.5593 -1.8326 -0.7870
C 1.9838 3.9794 0.9379
C 0.6069 -1.6328 -1.7157
H -1.4476 -3.6256 1.9648
C -0.4781 -2.7390 0.2685
O 0.8638 0.6664 -1.2981

Structure: Nc1ccc(C[C@@H](Cl)Oc2ccccc2)cc1

28
C9H16N2O
C 1.0092 -0.0562 -0.9584
H -0.6459 -1.5284 4.4062
C 2.4229 0.9563 -2.9234
C 1.0680 0.8014 -2.1968
H -3.2916 -2.7461 3.2496
H -0.7538 -3.0859 3.5674
N -1.7318 -1.4992 2.6233
H 2.8373 3.1758 -3.1389
H -2.4064 -0.5391 0.9412
H -3.1803 -1.1993 4.1029
C -0.6428 -2.0100 3.4278
N -0.3334 -0.7416 0.9398
H 0.0739 2.8345 -2.1467
H 0.2896 -1.8005 2.9160
C -1.5134 -0.8972 1.4521
H -3.7862 -1.2504 2.4394
H 1.7546 0.2624 -0.2248
O -1.3006 0.5282 -0.7570
H 2.6304 0.3045 -3.7699
H 3.2488 0.8911 -2.2131
H 1.5418 2.5291 -4.1616
C 2.0495 2.4289 -3.2035
C -3.0706 -1.6842 3.1320
H 1.4923 2.6363 -1.0979
H 0.2953 0.4948 -2.9024
C 1.0345 2.3377 -2.0428
H 1.2460 -1.1007 -1.1829
C -0.3371 -0.0422 -0.2774

Structure: CN(C)/C=N/C(=O)CC1CCC1

28
C9H16N2O
H 2.5014 -3.1044 -2.8881
C -1.3597 2.8144 2.0664
H -2.8294 1.4525 3.1425
H -1.1089 1.1300 3.4359
C -0.6647 1.9756 0.9716
H 2.0219 -1.7453 -3.9101
C 0.9409 -2.3984 -1.0783
H -2.1979 3.3745 1.6551
H -0.1650 -0.6847 1.9147
N 0.0734 -2.1743 -0.1522
H -2.5112 0.8760 0.7280
C -1.8341 1.4902 2.7045
N 1.6003 -1.5311 -1.8662
H -0.6781 2.3393 -0.0531
H 0.6121 0.2985 -2.2330
C 1.4889 -0.0954 -1.7204
C -0.7385 -1.0586 -0.1037
H -0.7467 3.4816 2.6678
H 0.3627 1.7394 1.2595
H -1.7839 -1.3111 1.7138
O -1.2488 -0.5436 -1.0871
H 1.2617 -3.4269 -1.2234
C 2.4381 -2.0208 -2.9404
C -1.0646 -0.5979 1.3007
H 2.3958 0.3574 -2.1160
H 3.4416 -1.6030 -2.8598
H 1.4021 0.1574 -0.6650
C -1.6097 0.8087 1.3363

Structure: CN(C)/C=N\C(=O)CC1CCC1